**Calculated isomers (isolated molecules, 298.15 K, ±1.1 kJ/mol)**

**C18H28N2O2S**

| isomer | relative enthalpy (kJ/mol) |
| --- | --- |
| CN[C@@H]1C[C@@H](S(=O)(=O)c2cnccc2C(C)(C)C)[C@H]2CCC[C@H]21 | 0.0 |
| CN[C@@H]1C[C@@H](S(=O)(=O)c2cnccc2C(C)(C)C)[C@@H]2CCC[C@@H]21 | 4.4 |
| CN[C@@H]1C[C@@H](S(=O)(=O)c2cnccc2C(C)(C)C)[C@@H]2CCC[C@H]21 | 28.3 |
| CN[C@@H]1C[C@@H](S(=O)(=O)c2cnccc2C(C)(C)C)[C@H]2CCC[C@@H]21 | 39.7 |

**C3H6FNO2**

| isomer | relative enthalpy (kJ/mol) |
| --- | --- |
| N[C@@H](F)CC(=O)O | 0.0 |
| NC[C@@H](F)C(=O)O | 50.7 |
| NCC(=O)OCF | 72.5 |
| CC(=O)ONCF | 192.2 |
| O=[N+]([O-])CCCF | 339.3 |

**C8H12O2**

| isomer | relative enthalpy (kJ/mol) |
| --- | --- |
| C=CC[C@@H]1C[C@H]1C(=O)OC | 0.0 |
| C=CC[C@@H]1C[C@@H]1C(=O)OC | 2.7 |

**C8H11FO**

| isomer | relative enthalpy (kJ/mol) |
| --- | --- |
| C=CC(C=C)OC/C=C\F | 0.0 |
| C=CC(C=C)OC/C=C/F | 0.0 |